## Electron affinities of radicals (calculated, gas phase, 298.15 K, machine-learned potential, ±2 kJ/mol)

radical: anion, electron affinity (kJ/mol)
[CH2]S(=O)(=O)c1nnsn1: [CH2-]S(=O)(=O)c1nnsn1, 280.1
CSC(C)C1CC[N]C1: CSC(C)C1CC[N-]C1, 76.3
CSC1(C([O])=O)CC1: CSC1(C(=O)[O-])CC1, 338.8